Computed conformers of C(=C\[C@H]1CCSCO1)/[C@@H]1CCNC1 (gas phase, atoms numbered as in the SMILES, hydrogens last, machine-learned potential, ±0.004 eV)

conformer: shape | relative energy (eV)
1: C1-C2-C3-C4 -118°; C2-C1-C9-C10 -121°; C2 on C3 equatorial | 0.000
2: C1-C2-C3-C4 -124°; C2-C1-C9-C10 9°; C2 on C3 equatorial | 0.001
3: C1-C2-C3-C4 5°; C2-C1-C9-C10 -121°; C2 on C3 equatorial | 0.035
4: C1-C2-C3-C4 108°; C2-C1-C9-C10 120°; C2 on C3 equatorial | 0.081
5: C1-C2-C3-C4 -130°; C2-C1-C9-C10 -122° | 0.196